# Isomers of C3H6N2O2 (computed, gas phase, 298.15 K, machine-learned potential, ±0.17 kcal/mol)

isomer,relative enthalpy (kcal/mol)
C/C=N/C[N+](=O)[O-],0.0
C/C=N\C[N+](=O)[O-],2.8